# Reaction enthalpies from bond strengths, computed (gas phase, 298.15 K, bond dissociation enthalpies in kJ/mol, ±2 kJ/mol)

C=Cc1nc(C(C)=O)co1 + OO → CC(=O)c1coc(O)n1 + C=CO; broken C-C in C=Cc1nc(C(C)=O)co1 527, O-O in OO 210; formed C-O in CC(=O)c1coc(O)n1 510, C-O in C=CO 459; ΔH 737 - 969 = -232 kJ/mol

CCc1ccc(C(=O)OC)nn1 + Br → COC(=O)c1ccc(C(C)Br)nn1 + [H][H]; broken C-H in CCc1ccc(C(=O)OC)nn1 367, Br-H in Br 365; formed C-Br in COC(=O)c1ccc(C(C)Br)nn1 242, H-H in [H][H] 435; ΔH 732 - 677 = 55 kJ/mol

CC(=O)OC1CC=CCC1 + OO → O + CC(=O)OC1CC=CC(O)C1; broken H-C in CC(=O)OC1CC=CCC1 353, O-O in OO 210; formed H-O in O 496, C-O in CC(=O)OC1CC=CC(O)C1 333; ΔH 563 - 829 = -266 kJ/mol